Computed reaction enthalpies from bond strengths (gas phase, 298.15 K, bond dissociation enthalpies in kcal/mol, from a machine-learned potential, ±0.5 kcal/mol):

CC=CN[N+](=O)[O-] + bromine (BrBr) -> bromomethane (CBr) + O=[N+]([O-])NC=CBr: ΔH -3.6 kcal/mol
  broken: C-C in CC=CN[N+](=O)[O-] 103.2, Br-Br in bromine (BrBr) 46.0
  formed: C-Br in bromomethane (CBr) 70.2, C-Br in O=[N+]([O-])NC=CBr 82.6

CC=CON=O + chloromethane (CCl) -> ethane (CC) + O=NOC=CCl: ΔH 2.5 kcal/mol
  broken: C-C in CC=CON=O 104.5, C-Cl in chloromethane (CCl) 83.6
  formed: C-C in ethane (CC) 90.0, C-Cl in O=NOC=CCl 95.6

CC=COP(=O)(OC)OC + chlorine (ClCl) -> COP(=O)(OC)OC=CCCl + hydrogen chloride (Cl): ΔH -26.9 kcal/mol
  broken: C-H in CC=COP(=O)(OC)OC 87.0, Cl-Cl in chlorine (ClCl) 57.8
  formed: C-Cl in COP(=O)(OC)OC=CCCl 68.7, H-Cl in hydrogen chloride (Cl) 103.0